Calculated positions (Å) and forces (eV/Å, ±0.009), distorted molecules. Atoms in the order of the SMILES, hydrogens last

OB(O)CSSC[C@@H]1CO1

Energy above the relaxed shape: 6.171 eV

19
positions, forces
O 0.467 1.641 0.158 -0.591 -1.285 -1.064
B -0.749 1.848 -0.447 -0.492 1.568 0.904
O -1.495 2.905 0.063 -2.876 0.250 -1.272
C -1.381 1.103 -1.666 -1.278 -1.372 1.144
S -0.796 -0.525 -1.951 0.269 -2.742 0.967
S -1.545 -1.706 -0.275 1.531 1.955 -0.396
C -0.302 -1.241 1.083 0.172 -29.820 -8.167
C 1.287 -1.659 0.607 -9.470 -6.833 -2.930
C 2.167 -1.051 1.378 9.695 -3.516 -1.431
O 1.960 -0.762 -0.068 1.287 3.600 -0.883
H 0.894 0.800 -0.174 -0.225 1.144 0.296
H -2.465 3.048 -0.362 3.859 -0.797 1.415
H -2.483 0.958 -1.658 0.553 0.862 0.120
H -1.084 1.495 -2.588 0.235 1.324 -1.462
H -0.596 -2.118 1.812 0.679 2.405 -0.730
H -0.260 -0.480 1.271 0.510 25.570 7.011
H 1.385 -2.725 0.071 -0.479 1.973 1.958
H 3.233 -1.678 1.318 -2.596 2.206 1.330
H 1.961 -0.331 2.006 -0.788 3.510 3.189

NC(=O)COC(=O)OCC(N)=O

Energy above the relaxed shape: 0.910 eV

20
positions, forces
N 0.642 -2.076 -2.666 2.210 -0.273 -0.396
C 0.296 -1.657 -1.436 -0.693 1.403 1.561
O 1.071 -1.298 -0.557 -0.097 -0.647 -0.738
C -1.252 -1.536 -1.160 1.391 0.853 -2.825
O -1.565 -1.014 0.064 0.170 0.408 1.974
C -1.139 0.249 0.244 0.848 1.319 -0.222
O -0.862 0.994 -0.664 -0.278 -0.170 0.241
O -1.018 0.568 1.544 -0.556 -1.395 -0.444
C -0.535 1.898 1.891 -3.502 -2.625 1.806
C 0.873 1.964 1.904 6.865 1.726 0.885
N 1.673 0.880 1.482 -0.709 2.219 0.765
O 1.420 3.028 2.355 -1.695 -2.835 -1.348
H 1.667 -2.121 -2.928 -2.039 0.155 0.644
H -0.027 -2.206 -3.394 -0.220 -0.042 -0.070
H -1.655 -0.896 -1.985 0.135 -0.594 0.587
H -1.625 -2.517 -1.226 -0.871 -1.085 0.101
H -0.979 2.535 1.206 -0.546 1.695 -1.087
H -0.984 2.006 2.930 0.840 0.288 -1.358
H 2.687 1.074 1.383 -1.455 -0.246 0.162
H 1.258 0.072 1.056 0.199 -0.154 -0.237

C[Si](C)(C)CC(=O)C(=O)Cc1ccncc1

Energy above the relaxed shape: 9.988 eV

33
positions, forces
C 1.123 0.948 -2.214 -2.545 4.484 -0.561
Si 0.969 -0.672 -1.643 -1.452 -5.635 -1.210
C 1.595 -2.028 -2.965 1.627 10.648 -1.570
C -0.857 -1.144 -1.179 0.536 8.059 -5.204
C 2.094 -1.058 -0.232 0.118 -0.347 2.042
C 1.764 -0.236 1.001 3.339 1.083 -4.129
O 2.191 0.897 1.129 -0.375 -0.065 0.722
C 0.849 -0.861 1.875 -4.412 5.402 4.752
O 0.570 -1.958 2.039 -0.095 -5.923 -0.264
C -0.142 0.243 2.892 9.560 4.013 -5.637
C -1.064 0.902 2.007 3.791 3.249 -0.377
C -2.263 0.391 2.094 -3.041 -6.784 3.346
C -3.185 0.730 1.328 -5.791 6.615 -6.851
N -2.976 2.134 0.425 -11.208 -6.682 0.894
C -1.949 2.701 0.424 8.648 -4.277 4.746
C -0.863 1.976 1.146 -6.297 -2.462 0.904
H 2.121 1.273 -2.328 1.248 0.083 -1.095
H 0.382 1.111 -3.247 2.231 0.025 3.261
H 0.926 1.669 -1.246 -0.577 -1.433 -2.454
H 1.512 -2.910 -2.745 -0.643 -9.450 3.205
H 2.670 -1.789 -3.221 -1.137 -0.300 0.097
H 0.994 -1.958 -3.843 -0.295 0.585 -0.972
H -1.605 -1.183 -2.097 1.526 0.817 1.793
H -1.074 -0.386 -0.435 -0.928 -0.069 0.115
H -0.883 -2.017 -0.871 -0.116 -8.166 3.559
H 3.109 -0.894 -0.578 0.174 0.335 0.109
H 2.022 -2.101 0.115 -0.175 0.107 -0.657
H -0.346 -0.270 3.706 -1.540 -2.207 3.520
H 0.968 1.014 3.024 -3.542 -1.919 0.360
H -2.543 -0.613 2.585 1.044 1.623 0.059
H -4.241 0.428 1.161 1.292 0.020 0.340
H -1.699 3.513 -0.036 0.913 4.985 -2.919
H -0.014 2.341 1.180 8.122 3.587 0.078